## Isomers of C4H9BrFN, calculated (gas phase, 298.15 K, machine-learned potential, ±0.014 eV)

{"isomer": "NC[C@@H](Br)CCF", "relative_enthalpy_ev": 0.000}
{"isomer": "CN(C)C[C@@H](F)Br", "relative_enthalpy_ev": 0.606}